# Calculated bonds broken and formed (isolated molecules, 298.15 K, bond dissociation enthalpies in kcal/mol, ±0.4 kcal/mol)

CS + ClCl → Cl + SCCl: ΔH -26.4 kcal/mol
  broken: H-C in CS 94.8, Cl-Cl in ClCl 57.8
  formed: H-Cl in Cl 103.0, C-Cl in SCCl 76.0